**Acidities, computed (gas phase, 298.15 K, machine-learned potential, ±0.5 kcal/mol)**

**CC(=O)OCNC(=O)NCCl**

ion formed: atom | deprotonation enthalpy (kcal/mol)
CC(=O)OC[N-]C(=O)NCCl: N | 345.3
[CH2-]C(=O)OCNC(=O)NCCl: C | 358.5

**CC(=O)OC1CCC(=O)C(Cl)C1**

CC(=O)OC1CCC(=O)[C-](Cl)C1: C | 352.7
CC(=O)OC1C[CH-]C(=O)C(Cl)C1: C | 356.1
[CH2-]C(=O)OC1CCC(=O)C(Cl)C1: C | 359.9